Weakest bonds of unstable molecules (calculated, isolated molecules, 298.15 K, machine-learned potential, ±0.5 kcal/mol):

| molecule | weakest bond | bond dissociation enthalpy (kcal/mol) |
| --- | --- | --- |
| CC(=O)Cc1cccc(OO)c1 | O-O | 22.8 |